**Calculated conformers (gas phase, atoms numbered as in the SMILES, hydrogens last, machine-learned potential, ±0.1 kcal/mol)**

CC(=O)OCN(C)/C=C/C(F)(F)F

{"conformer": "1", "shape": "C1-C2-O4-C5 178°; C2-O4-C5-N6 -88°; O4-C5-N6-C7 84°; C5-N6-C8-C9 162°; C8-C9-C10-F11 5°", "relative_energy_kcal_per_mol": 0.00}
{"conformer": "2", "shape": "C1-C2-O4-C5 -176°; C2-O4-C5-N6 91°; O4-C5-N6-C7 67°; C5-N6-C8-C9 160°; C8-C9-C10-F11 122°", "relative_energy_kcal_per_mol": 0.16}
{"conformer": "3", "shape": "C1-C2-O4-C5 179°; C2-O4-C5-N6 178°; O4-C5-N6-C7 -71°; C5-N6-C8-C9 -158°; C8-C9-C10-F11 -4°", "relative_energy_kcal_per_mol": 0.90}
{"conformer": "4", "shape": "C1-C2-O4-C5 179°; C2-O4-C5-N6 178°; O4-C5-N6-C7 70°; C5-N6-C8-C9 157°; C8-C9-C10-F11 122°", "relative_energy_kcal_per_mol": 0.91}
{"conformer": "5", "shape": "C1-C2-O4-C5 180°; C2-O4-C5-N6 -83°; O4-C5-N6-C7 93°; C5-N6-C8-C9 2°; C8-C9-C10-F11 117°", "relative_energy_kcal_per_mol": 1.31}

CC(=O)NC/C=C/CO

{"conformer": "1", "shape": "C1-C2-N4-C5 -174°; C2-N4-C5-C6 85°; N4-C5-C6-C7 121°; C6-C7-C8-O9 -119°; C7-C8-O9-H20 58°", "relative_energy_kcal_per_mol": 0.00}
{"conformer": "2", "shape": "C1-C2-N4-C5 -175°; C2-N4-C5-C6 84°; N4-C5-C6-C7 123°; C6-C7-C8-O9 121°; C7-C8-O9-H20 -57°", "relative_energy_kcal_per_mol": 0.05}
{"conformer": "3", "shape": "C1-C2-N4-C5 176°; C2-N4-C5-C6 -94°; N4-C5-C6-C7 1°; C6-C7-C8-O9 -120°; C7-C8-O9-H20 53°", "relative_energy_kcal_per_mol": 0.12}
{"conformer": "4", "shape": "C1-C2-N4-C5 -178°; C2-N4-C5-C6 118°; N4-C5-C6-C7 119°; C6-C7-C8-O9 -4°; C7-C8-O9-H20 -62°", "relative_energy_kcal_per_mol": 0.39}
{"conformer": "5", "shape": "C1-C2-N4-C5 -174°; C2-N4-C5-C6 93°; N4-C5-C6-C7 120°; C6-C7-C8-O9 125°; C7-C8-O9-H20 170°", "relative_energy_kcal_per_mol": 0.83}

CC(=O)NC/C=C\CO

{"conformer": "1", "shape": "C1-C2-N4-C5 174°; C2-N4-C5-C6 -79°; N4-C5-C6-C7 109°; C6-C7-C8-O9 -3°; C7-C8-O9-H20 -61°; hydrogen bond O9-H···O3 1.83 Å", "relative_energy_kcal_per_mol": 0.00}
{"conformer": "2", "shape": "C1-C2-N4-C5 -178°; C2-N4-C5-C6 -148°; N4-C5-C6-C7 -65°; C6-C7-C8-O9 82°; C7-C8-O9-H20 57°; hydrogen bond N4-H···O9 2.09 Å", "relative_energy_kcal_per_mol": 3.97}
{"conformer": "3", "shape": "C1-C2-N4-C5 179°; C2-N4-C5-C6 -77°; N4-C5-C6-C7 6°; C6-C7-C8-O9 98°; C7-C8-O9-H20 -62°; hydrogen bond O9-H···O3 2.06 Å", "relative_energy_kcal_per_mol": 4.05}
{"conformer": "4", "shape": "C1-C2-N4-C5 -175°; C2-N4-C5-C6 82°; N4-C5-C6-C7 -105°; C6-C7-C8-O9 -126°; C7-C8-O9-H20 61°", "relative_energy_kcal_per_mol": 4.24}
{"conformer": "5", "shape": "C1-C2-N4-C5 177°; C2-N4-C5-C6 145°; N4-C5-C6-C7 114°; C6-C7-C8-O9 120°; C7-C8-O9-H20 -56°", "relative_energy_kcal_per_mol": 4.76}

COCO[C@@H](O)c1ncn[nH]1

{"conformer": "1", "shape": "C1-O2-C3-O4 71°; O2-C3-O4-C5 73°; C3-O4-C5-O6 69°; O4-C5-O6-H18 98°; O4-C5-C7-N8 -121°; hydrogen bond O6-H···N8 2.18 Å", "relative_energy_kcal_per_mol": 0.00}
{"conformer": "2", "shape": "C1-O2-C3-O4 -180°; O2-C3-O4-C5 71°; C3-O4-C5-O6 132°; O4-C5-O6-H18 111°; O4-C5-C7-N8 -128°; hydrogen bond O6-H···N8 2.14 Å; hydrogen bond N11-H···O2 2.09 Å", "relative_energy_kcal_per_mol": 0.61}
{"conformer": "3", "shape": "C1-O2-C3-O4 -71°; O2-C3-O4-C5 -109°; C3-O4-C5-O6 -67°; O4-C5-O6-H18 152°; O4-C5-C7-N8 -166°; hydrogen bond O6-H···N8 2.27 Å; hydrogen bond N11-H···O2 2.04 Å", "relative_energy_kcal_per_mol": 0.65}
{"conformer": "4", "shape": "C1-O2-C3-O4 -65°; O2-C3-O4-C5 -60°; C3-O4-C5-O6 90°; O4-C5-O6-H18 124°; O4-C5-C7-N8 -147°; hydrogen bond O6-H···N8 2.20 Å", "relative_energy_kcal_per_mol": 1.04}
{"conformer": "5", "shape": "C1-O2-C3-O4 -175°; O2-C3-O4-C5 72°; C3-O4-C5-O6 71°; O4-C5-O6-H18 99°; O4-C5-C7-N8 -126°; hydrogen bond O6-H···N8 2.21 Å", "relative_energy_kcal_per_mol": 1.53}